Calculated electron affinities of radicals (gas phase, 298.15 K, ±0.5 kcal/mol):

radical,anion,electron affinity (kcal/mol)
[NH]c1csc(NO)c1,[NH-]c1csc(NO)c1,33.5
Nc1csc([N]O)c1,Nc1csc([N-]O)c1,28.0
Nc1csc(N[O])c1,Nc1csc(N[O-])c1,25.7